**Enthalpies of isomers (computed, isolated molecules, 298.15 K)**

C8H15NO (±0.5 kcal/mol)

isomer,enthalpy above the lowest of these (kcal/mol)
NC(=O)CCCCC1CC1,2.2
C/N=C(/COC)CC1CC1,45.5
CCCOC(=N)CC1CC1,20.9
C=CCCN(C)/C=C/CO,37.1
CNCO[C@H]1C[C@H]2CC[C@H]21,49.4
CO[C@H](C#N)CC(C)(C)C,12.4
OCN1CC[C@H](C2CC2)C1,28.0
CC(C)N1CC[C@H](C=O)C1,10.2
C=C[C@H]1CO[C@H](N(C)C)C1,27.6
C=C(C)C[C@H](CN)C(C)=O,9.0
C=C(C)CC(=O)CN(C)C,22.4
C[C@H](CCC(N)=O)C1CC1,0.0

C10H6FN7 (±0.3 kcal/mol)

isomer,enthalpy above the lowest of these (kcal/mol)
Fc1nnnn1/C=N/c1ncnc2ccccc12,0.0
Fc1nnnn1/C=N\c1ncnc2ccccc12,4.9

C9H12N2O (±0.5 kcal/mol)

isomer,enthalpy above the lowest of these (kcal/mol)
CC(=O)c1nccc(C(C)C)n1,20.2
C=CCc1nccc(CCO)n1,35.6
CC(=O)Nc1cccc(CN)c1,9.8
CCc1cnccc1NC(C)=O,9.0
CC(C)c1ccnc(C(N)=O)c1,0.0
CCc1ccc(NC(C)=O)nc1,3.5
NC(=O)c1ccc(C2CCC2)[nH]1,22.1
CCOC(=N)Cc1ccncc1,27.7

C5H10F2O3 (±0.5 kcal/mol)

isomer,enthalpy above the lowest of these (kcal/mol)
OCC[C@H](O)[C@@H](O)C(F)F,12.5
OCCC(O)(O)CC(F)F,0.0
OCCCC(O)(O)C(F)F,4.3
COC(O)(CC(F)F)OC,16.3

C14H17NO3 (±0.3 kcal/mol)

isomer,enthalpy above the lowest of these (kcal/mol)
COc1ccc([C@H]2C(=O)NC(=O)[C@@H]2C(C)C)cc1,0.0
COc1ccc([C@H]2C(=O)NC(=O)[C@H]2C(C)C)cc1,1.9

C14H16N2 (±0.7 kcal/mol)

isomer,enthalpy above the lowest of these (kcal/mol)
CN(C)c1cncc(Cc2ccccc2)c1,18.3
CC(C)c1ccnc(Cc2ccccc2)n1,0.0
c1ccc(Cc2cc(C3CCC3)[nH]n2)cc1,31.9
CN(C)c1ccc2ccc(C3CC3)cc2n1,22.8
CN(C)c1ccc2ccc(C3CC3)nc2c1,26.2

C12H12O (±0.2 kcal/mol)

isomer,enthalpy above the lowest of these (kcal/mol)
C#C/C(C)=C/c1ccc(OC)cc1,1.2
C#C/C(C)=C\c1ccc(OC)cc1,0.0

C12H15N5O3S3 (±0.3 kcal/mol)

isomer,enthalpy above the lowest of these (kcal/mol)
CS[C@](C#CNN)(COc1ccsn1)O[C@H](CO)c1nncs1,1.0
CS[C@](C#CNN)(COc1ccsn1)O[C@@H](CO)c1nncs1,0.0